# Calculated reaction enthalpies from bond strengths (isolated molecules, 298.15 K, bond dissociation enthalpies in kcal/mol, ±0.6 kcal/mol)

CS(=O)(=O)C1COC(C(=O)N=[N+]=[N-])C1 + ammonia, N → CS(=O)(=O)C1COC(N)C1 + [N-]=[N+]=NC=O
Broken: C-C in CS(=O)(=O)C1COC(C(=O)N=[N+]=[N-])C1 82.6, N-H in ammonia, N 107.2
Formed: C-N in CS(=O)(=O)C1COC(N)C1 88.2, C-H in [N-]=[N+]=NC=O 94.9
ΔH = 189.8 - 183.1 = 6.7 kcal/mol

CS(=O)(=O)C1COC(C(N)=O)C1 + hydrogen peroxide, OO → NC(=O)C1CC(O)CO1 + CS(=O)(=O)O
Broken: C-S in CS(=O)(=O)C1COC(C(N)=O)C1 69.7, O-O in hydrogen peroxide, OO 50.1
Formed: C-O in NC(=O)C1CC(O)CO1 95.2, S-O in CS(=O)(=O)O 90.4
ΔH = 119.8 - 185.6 = -65.8 kcal/mol

CS(=O)(=O)C1COC(N)C1 + hydrogen peroxide, OO → NC1CC(O)CO1 + CS(=O)(=O)O
Broken: C-S in CS(=O)(=O)C1COC(N)C1 70.4, O-O in hydrogen peroxide, OO 50.1
Formed: C-O in NC1CC(O)CO1 95.1, S-O in CS(=O)(=O)O 90.4
ΔH = 120.5 - 185.5 = -65.0 kcal/mol